Enthalpies of isomers (calculated, isolated molecules, 298.15 K)

**C3H10N2Si (±0.013 eV)**

isomer: relative enthalpy (eV)
- NC[C@H]1N[C@@H]1[SiH3]: 0.508
- NCC/N=C/[SiH3]: 0.175
- NC/C=N/C[SiH3]: 0.026
- NC[C@H]1C[N@]1[SiH3]: 0.000

**C8H12F2O (±0.009 eV)**

- COC/C(=C\C(F)F)C1CC1: 0.030
- COC/C(=C/C(F)F)C1CC1: 0.000

**C8H15NO (±0.009 eV)**

- NC[C@@H]1CC[C@H](C=O)CC1: 0.025
- NC[C@@H]1CC[C@@H](C=O)CC1: 0.000

**C12H17ClNP (±0.011 eV)**

- CN(/C=C\c1ccc(Cl)cc1)CP(C)C: 0.177
- CN(/C=C/c1ccc(Cl)cc1)CP(C)C: 0.000

**C4H9N7O (±0.02 eV)**

- C/C(=C/n1nnnc1NO)NN: 1.154
- NNCO/C=C\Nc1nn[nH]n1: 0.000

**C5H11BBrFN2O3 (±0.01 eV)**

- OB(O)[C@H]1CN[C@@H](O)N[C@@H](F)[C@H]1Br: 0.221
- OB(O)[C@H]1CN[C@@H](O)N[C@H](F)[C@@H]1Br: 0.088
- OB(O)[C@H]1CN[C@@H](O)N[C@H](F)[C@H]1Br: 0.080
- OB(O)[C@H]1CN[C@H](O)N[C@@H](F)[C@H]1Br: 0.000

**C13H17N5O (±0.013 eV)**

- N#C[C@H]1[C@H](NN)C[C@H]2NCC[C@@]21Oc1cccnc1: 0.544
- N#C[C@H]1[C@H](NN)C[C@@H]2NCC[C@@]12Oc1cccnc1: 0.445
- N#C[C@H]1[C@H](NN)C[C@@H]2NCC[C@]12Oc1cccnc1: 0.124
- N#C[C@H]1[C@H](NN)C[C@H]2NCC[C@]21Oc1cccnc1: 0.000

**C12H17OP (±0.03 eV)**

- COc1ccc(C/C=C/P(C)C)cc1: 1.971
- Cc1ccc(/C=C/OCP(C)C)cc1: 1.859
- Cc1ccc(CO/C=C/P(C)C)cc1: 1.800
- Cc1ccc(/C=C/[C@H](O)P(C)C)cc1: 1.517
- CP(C)(=O)C/C=C/Cc1ccccc1: 0.000